## Bond lengths and angles of CC(C)CN(C)C(=O)C[SiH3], calculated (gas phase, atoms numbered as in the SMILES, hydrogens last)

{"bond": "C1-C2", "length_angstrom": 1.523}
{"bond": "C2-C3", "length_angstrom": 1.522}
{"bond": "C2-C4", "length_angstrom": 1.529}
{"bond": "C4-N5", "length_angstrom": 1.450}
{"bond": "N5-C6", "length_angstrom": 1.452}
{"bond": "N5-C7", "length_angstrom": 1.358}
{"bond": "C7=O8", "length_angstrom": 1.228}
{"bond": "C7-C9", "length_angstrom": 1.513}
{"bond": "C9-Si10", "length_angstrom": 1.881}

{"angle": "C1-C2-C3", "value_degrees": 111.2}
{"angle": "C1-C2-C4", "value_degrees": 109.3}
{"angle": "C3-C2-C4", "value_degrees": 111.5}
{"angle": "C2-C4-N5", "value_degrees": 113.7}
{"angle": "C4-N5-C6", "value_degrees": 116.8}
{"angle": "C4-N5-C7", "value_degrees": 124.8}
{"angle": "C6-N5-C7", "value_degrees": 117.5}
{"angle": "N5-C7-O8", "value_degrees": 121.2}
{"angle": "N5-C7-C9", "value_degrees": 119.4}
{"angle": "O8-C7-C9", "value_degrees": 119.4}
{"angle": "C7-C9-Si10", "value_degrees": 108.2}